A relaxed molecule: calculated positions (Å); atoms in the order of the SMILES, hydrogens last

C=C(C)/C=C\C(=C)c1ccco1

Angles: C1–C2–C3 120°, C1–C2–C4 118°, C3–C2–C4 122°, C2–C4–C5 130°, C4–C5–C6 128°, C5–C6–C7 122°, C5–C6–C8 116°, C7–C6–C8 122°, C6–C8–C9 132°, C6–C8–O12 118°, C9–C8–O12 110°, C8–C9–C10 106°, C9–C10–C11 106°, C10–C11–O12 111°, C8–O12–C11 107°

C1: at (-2.370, 2.458, -1.496)
C2: at (-1.450, 1.570, -1.084)
C3: at (-0.009, 1.971, -0.955)
C4: at (-1.912, 0.230, -0.708)
C5: at (-1.209, -0.867, -0.383)
C6: at (0.256, -1.069, -0.443)
C7: at (0.912, -1.154, -1.608)
C8: at (0.922, -1.241, 0.836)
C9: at (0.478, -1.091, 2.117)
C10: at (1.593, -1.367, 2.968)
C11: at (2.626, -1.662, 2.141)
O12: at (2.240, -1.593, 0.841)
H13: at (-2.095, 3.467, -1.765)
H14: at (-3.414, 2.185, -1.576)
H15: at (0.609, 1.499, -1.717)
H16: at (0.083, 3.051, -1.052)
H17: at (0.396, 1.670, 0.011)
H18: at (-2.992, 0.137, -0.660)
H19: at (-1.773, -1.730, -0.045)
H20: at (0.378, -1.042, -2.541)
H21: at (1.976, -1.340, -1.640)
H22: at (-0.519, -0.807, 2.406)
H23: at (1.623, -1.347, 4.043)
H24: at (3.651, -1.932, 2.311)